Relaxed molecules: computed positions (Å); atoms in no particular order

18
C7H8O2S
C 0.003 0.865 1.493
H 0.428 1.102 -1.177
C 0.130 -1.239 0.024
H -0.733 2.772 1.092
C -0.393 1.841 0.661
H 0.005 1.080 2.555
H -0.300 2.722 -1.292
O -1.631 1.148 -1.209
H 2.229 -3.507 1.347
C 1.613 -2.658 1.102
H -0.596 -0.933 -0.714
H 0.669 -3.239 -0.749
C -0.387 1.738 -0.829
H -2.299 1.568 -2.914
O -1.565 0.999 -2.656
C 0.796 -2.492 0.018
S 1.570 -1.299 2.136
C 0.457 -0.466 1.114

Bonds of each atom but hydrogen, with their lengths:
C1: C5 1.342, H6 1.084, C18 1.456
C3: H11 1.080, C16 1.419, C18 1.376
C5: C1 1.342, H4 1.081, C13 1.494
O8: C13 1.428, O15 1.456
C10: H9 1.077, C16 1.368, S17 1.708
C13: H2 1.091, C5 1.494, H7 1.091, O8 1.428
O15: O8 1.456, H14 0.964
C16: C3 1.419, C10 1.368, H12 1.078
S17: C10 1.708, C18 1.725
C18: C1 1.456, C3 1.376, S17 1.725

Double bond: C1=C5
Aromatic bonds: C3:C16, C3:C18, C10:C16, C10:S17, S17:C18

C5=C1 Z: C13 and C18 on the same side

SMILES: OOC/C=C\c1cccs1

Atoms in the order of the SMILES: O15, O8, C13, C5, C1, C18, C3, C16, C10, S17


21
C8H10N2O
N 0.744 0.891 0.817
C 0.776 2.095 -2.517
O -0.504 2.405 -2.009
C -0.799 -2.437 0.932
H -1.998 -0.163 -0.687
H 0.700 2.111 -3.601
C -1.100 -0.047 -0.107
H 1.110 1.108 -2.190
H 1.512 2.837 -2.194
C -0.465 -1.001 0.656
H -0.822 -2.994 -0.007
C 0.964 -3.558 2.588
C -0.515 2.453 -0.596
H 1.663 -4.010 3.248
H 1.296 -0.815 1.799
H -1.492 2.851 -0.326
C -0.307 1.112 0.030
H 0.257 3.132 -0.224
N 0.620 -0.396 1.185
C 0.157 -3.071 1.839
H -1.798 -2.503 1.362

Bonds of each atom but hydrogen, with their lengths:
N1: C17 1.331, N19 1.344
C2: O3 1.412, H6 1.087, H8 1.092, H9 1.094
O3: C2 1.412, C13 1.414
C4: C10 1.500, H11 1.092, C20 1.462, H21 1.090
C7: H5 1.075, C10 1.377, C17 1.411
C10: C4 1.500, C7 1.377, N19 1.350
C12: H14 1.062, C20 1.204
C13: O3 1.414, H16 1.089, C17 1.494, H18 1.093
C17: N1 1.331, C7 1.411, C13 1.494
N19: N1 1.344, C10 1.350, H15 1.005
C20: C4 1.462, C12 1.204

Triple bond: C12#C20
Aromatic bonds: N1:C17, N1:N19, C7:C10, C7:C17, C10:N19

SMILES: C#CCc1cc(COC)n[nH]1

Atoms in the order of the SMILES: C12, C20, C4, C10, C7, C17, C13, O3, C2, N1, N19


23
C7H15N
H 0.771 -1.603 1.622
C 1.671 0.391 -0.898
H 1.346 -0.637 -1.048
H -3.094 -0.825 -2.051
C -2.237 -1.263 -1.542
C -1.071 -1.520 0.653
C 2.148 2.064 0.718
C 0.405 0.490 1.135
H 0.981 1.056 -1.442
H 3.136 2.201 0.282
H -2.305 -2.347 -1.635
N 1.713 0.695 0.521
H 2.666 0.507 -1.324
H 1.463 2.791 0.254
C -2.194 -0.845 -0.072
H -2.115 0.238 0.001
H -0.363 1.095 0.631
H 0.473 0.851 2.164
C 0.035 -0.960 1.153
H -3.137 -1.122 0.404
H 2.209 2.283 1.784
H -1.333 -0.941 -2.057
H -1.168 -2.597 0.750

Bonds of each atom but hydrogen, with their lengths:
C2: H3 1.089, H9 1.102, N12 1.452, H13 1.089
C5: H4 1.089, H11 1.090, C15 1.529, H22 1.089
C6: C15 1.497, C19 1.337, H23 1.086
C7: H10 1.089, N12 1.450, H14 1.101, H21 1.090
C8: N12 1.459, H17 1.100, H18 1.093, C19 1.497
N12: C2 1.452, C7 1.450, C8 1.459
C15: C5 1.529, C6 1.497, H16 1.088, H20 1.092
C19: H1 1.084, C6 1.337, C8 1.497

Double bond: C6=C19

C6=C19 Z: C15 and C8 on the same side

SMILES: CC/C=C\CN(C)C

Atoms in the order of the SMILES: C5, C15, C6, C19, C8, N12, C2, C7